**Enthalpies of isomers of C6H11F3N2O, computed (gas phase, 298.15 K, ±0.2 kcal/mol)**

| isomer | relative enthalpy (kcal/mol) |
| --- | --- |
| C/N=C(\COC(F)(F)F)N(C)C | 0.0 |
| C/N=C(/COC(F)(F)F)N(C)C | 2.5 |